Molecules relaxed and distorted, calculated positions (Å). Atoms in the order of the SMILES, hydrogens last

# O=C[C@@H](/C=C/c1ccco1)C(=O)O

Relaxed:
atom x y z
O1 -1.530 0.904 3.552
C2 -1.693 0.419 2.463
C3 -1.491 1.201 1.169
C4 -0.159 0.758 0.607
C5 0.006 -0.235 -0.277
C6 1.289 -0.684 -0.757
C7 1.628 -1.660 -1.647
C8 3.054 -1.660 -1.723
C9 3.472 -0.687 -0.876
O10 2.414 -0.080 -0.279
C11 -2.617 0.915 0.214
O12 -3.088 -0.176 0.015
O13 -3.043 2.024 -0.412
H14 -1.956 -0.641 2.320
H15 -1.461 2.261 1.408
H16 0.705 1.259 1.023
H17 -0.848 -0.759 -0.683
H18 0.940 -2.295 -2.176
H19 3.682 -2.294 -2.323
H20 4.442 -0.318 -0.599
H21 -3.745 1.746 -1.016

45.4 kcal/mol higher:
atom x y z
O1 -1.530 0.904 3.552
C2 -1.693 0.419 2.463
C3 -1.491 1.201 1.169
C4 -0.159 0.758 0.607
C5 0.006 -0.235 -0.277
C6 1.289 -0.684 -0.757
C7 1.628 -1.660 -1.647
C8 3.054 -1.660 -1.723
C9 3.472 -0.687 -0.876
O10 2.414 -0.080 -0.279
C11 -2.522 1.133 0.246
O12 -3.088 -0.176 0.015
O13 -3.043 2.024 -0.412
H14 -1.956 -0.641 2.320
H15 -1.461 2.261 1.408
H16 0.705 1.259 1.023
H17 -0.848 -0.759 -0.683
H18 0.940 -2.295 -2.176
H19 3.682 -2.294 -2.323
H20 4.442 -0.318 -0.599
H21 -3.745 1.746 -1.016

# C#CCO[SiH2]c1ccc(C(F)(F)F)cc1

6.8 kcal/mol higher:
atom x y z
C1 -2.331 -1.963 -2.623
C2 -2.605 -1.018 -1.926
C3 -2.903 0.142 -1.082
O4 -2.342 1.343 -1.582
Si5 -0.735 1.522 -1.882
C6 0.269 0.826 -0.474
C7 0.832 -0.453 -0.558
C8 1.543 -0.994 0.504
C9 1.700 -0.253 1.671
C10 2.437 -0.864 2.828
F11 3.502 -1.563 2.424
F12 1.655 -1.712 3.512
F13 2.867 0.056 3.695
C14 1.163 1.064 1.854
C15 0.442 1.550 0.711
H16 -2.100 -2.795 -3.241
H17 -2.536 -0.051 -0.071
H18 -3.980 0.289 -1.028
H19 -0.538 2.974 -1.999
H20 -0.330 0.826 -3.118
H21 0.712 -1.034 -1.464
H22 1.979 -1.980 0.428
H23 1.285 1.588 2.689
H24 0.023 2.543 0.804

Relaxed:
atom x y z
C1 -2.331 -1.963 -2.623
C2 -2.605 -1.018 -1.926
C3 -2.903 0.142 -1.082
O4 -2.342 1.343 -1.582
Si5 -0.735 1.522 -1.882
C6 0.269 0.826 -0.474
C7 0.832 -0.453 -0.558
C8 1.543 -0.994 0.504
C9 1.700 -0.253 1.671
C10 2.437 -0.864 2.828
F11 3.502 -1.563 2.424
F12 1.655 -1.712 3.512
F13 2.867 0.056 3.695
C14 1.152 1.018 1.781
C15 0.442 1.550 0.711
H16 -2.100 -2.795 -3.241
H17 -2.536 -0.051 -0.071
H18 -3.980 0.289 -1.028
H19 -0.538 2.974 -1.999
H20 -0.330 0.826 -3.118
H21 0.712 -1.034 -1.464
H22 1.979 -1.980 0.428
H23 1.285 1.588 2.689
H24 0.023 2.543 0.804